**Tautomers, computed (isolated molecules, 298.15 K, ±0.03 eV)**

{"tautomer_a": "CC(C)(C)N1CCC(=[N+]([O-])O)CC1=O", "tautomer_b": "CC(C)(C)N1CCC([N+](=O)[O-])CC1=O", "delta_h_a_to_b_ev": -0.463, "delta_g_a_to_b_ev": -0.446, "b_at_equilibrium": ">99"}
{"tautomer_a": "CC(C)(C)N1CCC(=[N+]([O-])O)C=C1O", "tautomer_b": "CC(C)(C)N1CCC([N+](=O)[O-])CC1=O", "delta_h_a_to_b_ev": -1.166, "delta_g_a_to_b_ev": -1.148, "b_at_equilibrium": ">99"}
{"tautomer_a": "CC(C)(C)N1CCC([N+](=O)[O-])C=C1O", "tautomer_b": "CC(C)(C)N1CCC([N+](=O)[O-])CC1=O", "delta_h_a_to_b_ev": -0.915, "delta_g_a_to_b_ev": -0.907, "b_at_equilibrium": ">99"}